Proton affinities, calculated (isolated molecules, 298.15 K, ±2 kJ/mol)

CC(=O)CC1C2C(C)C12

ion formed	atom	proton affinity (kJ/mol)
CC(=[OH+])CC1C2C(C)C12	O	878

CCC1COC(SC)C1

ion formed	atom	proton affinity (kJ/mol)
CCC1COC([SH+]C)C1	S	860
CCC1C[OH+]C(SC)C1	O	837

CC(C)CNCC1CC1

ion formed	atom	proton affinity (kJ/mol)
CC(C)C[NH2+]CC1CC1	N	969